## Computed conformers (isolated molecules, atoms numbered as in the SMILES, hydrogens last, from a machine-learned potential, ±0.1 kcal/mol)

### CCO[C@@]1(C(F)(F)F)CS[C@H]2SCCC[C@@H]2C1

conformer,shape,ΔE (kcal/mol)
1,C1-C2-O3-C4 -179°; C2-O3-C4-C5 -82°; O3-C4-C5-F6 67°; O3 on C4 axial; C5 on C4 equatorial; S12 on C11 equatorial; C15 on C16 equatorial; S10 on C11 equatorial; C17 on C16 equatorial,0.00
2,C1-C2-O3-C4 -174°; C2-O3-C4-C5 -80°; O3-C4-C5-F6 -172°,3.46
3,C1-C2-O3-C4 -162°; C2-O3-C4-C5 -67°; O3-C4-C5-F6 -173°,3.83
4,C1-C2-O3-C4 180°; C2-O3-C4-C5 167°; O3-C4-C5-F6 176°,5.01

### CCO[C@@]1(C(F)(F)F)CS[C@H]2SCCC[C@H]2C1

conformer,shape,ΔE (kcal/mol)
1,C1-C2-O3-C4 -173°; C2-O3-C4-C5 -78°; O3-C4-C5-F6 -174°,0.00
2,C1-C2-O3-C4 154°; C2-O3-C4-C5 73°; O3-C4-C5-F6 58°,0.09
3,C1-C2-O3-C4 128°; C2-O3-C4-C5 80°; O3-C4-C5-F6 -179°,0.23
4,C1-C2-O3-C4 -71°; C2-O3-C4-C5 -46°; O3-C4-C5-F6 -164°; O3 on C4 equatorial; C5 on C4 axial; S12 on C11 axial; C15 on C16 equatorial; S10 on C11 equatorial; C17 on C16 axial,0.91

### CCO[C@@]1(C(F)F)C[C@@H](S[C@H]2CC[C@@H]2OC(F)(F)F)SO1

conformer,shape,ΔE (kcal/mol)
1,C1-C2-O3-C4 156°; C2-O3-C4-C5 72°; O3-C4-C5-F6 174°; C8-C9-S10-C11 62°; C9-S10-C11-C12 107°,0.00
2,C1-C2-O3-C4 -62°; C2-O3-C4-C5 -167°; O3-C4-C5-F6 67°; C8-C9-S10-C11 56°; C9-S10-C11-C12 155°,0.09
3,C1-C2-O3-C4 157°; C2-O3-C4-C5 63°; O3-C4-C5-F6 -61°; C8-C9-S10-C11 63°; C9-S10-C11-C12 87°,1.72
4,C1-C2-O3-C4 179°; C2-O3-C4-C5 168°; O3-C4-C5-F6 60°; C8-C9-S10-C11 64°; C9-S10-C11-C12 101°,2.00
5,C1-C2-O3-C4 -179°; C2-O3-C4-C5 166°; O3-C4-C5-F6 -69°; C8-C9-S10-C11 -148°; C9-S10-C11-C12 -48°,2.09